Relaxed molecules: calculated positions (Å); atoms in the order of the SMILES, hydrogens last

# O=C1N[C@H]([C@@H]2CO2)[C@H]1[C@@H]1CO1

Angles: O1–C2–N3 133°, O1–C2–C8 135°, N3–C2–C8 91°, C2–N3–C4 96°, N3–C4–C5 115°, N3–C4–C8 87°, C5–C4–C8 117°, C4–C5–C6 121°, C4–C5–O7 115°, C6–C5–O7 59°, C5–C6–O7 59°, C5–O7–C6 62°, C2–C8–C4 85°, C2–C8–C9 116°, C4–C8–C9 116°, C8–C9–C10 122°, C8–C9–O11 115°, C10–C9–O11 60°, C9–C10–O11 59°, C9–O11–C10 61°

C4 [C@H]: H13, C5, C8 anticlockwise seen from N3

atom x y z
O1 -2.364 0.270 -1.813
C2 -1.471 0.427 -1.024
N3 -1.281 1.291 0.017
C4 -0.030 0.685 0.481
C5 1.125 1.626 0.554
C6 2.220 1.392 1.492
O7 1.227 2.382 1.762
C8 -0.104 -0.244 -0.764
C9 -0.124 -1.713 -0.488
C10 -1.184 -2.579 -1.003
O11 -1.176 -2.154 0.369
H12 -1.931 1.900 0.487
H13 -0.144 0.143 1.421
H14 1.320 2.201 -0.347
H15 3.204 1.781 1.269
H16 2.184 0.524 2.139
H17 0.630 0.003 -1.531
H18 0.839 -2.161 -0.266
H19 -0.976 -3.631 -1.148
H20 -1.966 -2.141 -1.606

# O/C=C\Cc1ccc(F)cc1

Angles: O1–C2–C3 130°, C2–C3–C4 130°, C3–C4–C5 116°, C4–C5–C6 121°, C4–C5–C11 121°, C6–C5–C11 118°, C5–C6–C7 121°, C6–C7–C8 118°, C7–C8–F9 119°, C7–C8–C10 122°, F9–C8–C10 119°, C8–C10–C11 118°, C5–C11–C10 121°

C2=C3 Z: O1 and C4 on the same side

atom x y z
O1 -2.319 0.345 0.311
C2 -2.013 0.633 1.601
C3 -0.825 0.649 2.214
C4 0.554 0.354 1.680
C5 0.640 -0.019 0.223
C6 0.794 0.962 -0.758
C7 0.842 0.632 -2.107
C8 0.740 -0.700 -2.463
F9 0.788 -1.031 -3.763
C10 0.591 -1.704 -1.524
C11 0.544 -1.352 -0.180
H12 -1.512 0.139 -0.172
H13 -2.905 0.876 2.159
H14 -0.863 0.917 3.262
H15 1.185 1.229 1.855
H16 0.990 -0.451 2.276
H17 0.867 2.000 -0.462
H18 0.959 1.384 -2.874
H19 0.517 -2.733 -1.846
H20 0.423 -2.126 0.567

# CCCC(=O)N(C)CCc1ccccc1

Angles: C1–C2–C3 113°, C2–C3–C4 112°, C3–C4–O5 122°, C3–C4–N6 117°, O5–C4–N6 121°, C4–N6–C7 123°, C4–N6–C8 117°, C7–N6–C8 119°, N6–C8–C9 113°, C8–C9–C10 112°, C9–C10–C11 120°, C9–C10–C15 121°, C11–C10–C15 119°, C10–C11–C12 121°, C11–C12–C13 120°, C12–C13–C14 120°, C13–C14–C15 120°, C10–C15–C14 121°

atom x y z
C1 -3.373 0.911 0.107
C2 -2.875 1.725 -1.079
C3 -1.358 1.726 -1.191
C4 -0.805 0.373 -1.605
O5 -1.533 -0.527 -2.005
N6 0.543 0.207 -1.522
C7 1.427 1.211 -0.956
C8 1.068 -1.127 -1.779
C9 0.751 -2.127 -0.658
C10 1.099 -1.573 0.694
C11 0.116 -0.965 1.476
C12 0.441 -0.356 2.683
C13 1.759 -0.352 3.129
C14 2.746 -0.965 2.363
C15 2.415 -1.569 1.154
H16 -2.944 1.282 1.040
H17 -3.100 -0.137 -0.008
H18 -4.457 0.968 0.194
H19 -3.299 1.328 -2.001
H20 -3.213 2.758 -0.982
H21 -0.912 2.022 -0.238
H22 -1.028 2.464 -1.928
H23 1.162 2.202 -1.315
H24 1.413 1.209 0.136
H25 2.442 0.998 -1.283
H26 0.645 -1.492 -2.713
H27 2.147 -1.029 -1.898
H28 1.306 -3.046 -0.854
H29 -0.312 -2.361 -0.701
H30 -0.910 -0.968 1.129
H31 -0.334 0.110 3.277
H32 2.014 0.117 4.069
H33 3.770 -0.974 2.708
H34 3.189 -2.041 0.561

# CCNC(=O)O

Angles: C1–C2–N3 113°, C2–N3–C4 121°, N3–C4–O5 126°, N3–C4–O6 111°, O5–C4–O6 123°

atom x y z
C1 0.357 -0.735 1.538
C2 -0.558 -0.855 0.330
N3 -0.017 -0.225 -0.858
C4 -0.124 1.107 -1.039
O5 -0.750 1.869 -0.338
O6 0.559 1.502 -2.142
H7 1.317 -1.213 1.347
H8 -0.095 -1.213 2.406
H9 0.530 0.313 1.772
H10 -1.516 -0.383 0.537
H11 -0.747 -1.901 0.091
H12 0.629 -0.720 -1.445
H13 0.416 2.452 -2.203